**Reaction energies, computed (isolated molecules, 298.15 K, machine-learned potential, ±3 kJ/mol)**

{"reaction": "CC(C)C1CCN(C(F)(F)F)CC1 + methane (C) ⇌ ethane (CC) + CCC1CCN(C(F)(F)F)CC1", "type": "exchange of groups with methane", "reaction_enthalpy_kj_per_mol": 13.6, "delta_g_kj_per_mol": 8.7}
{"reaction": "CC(C)C1CCN(C(F)(F)F)CC1 + chlorine (ClCl) ⇌ CC(CCl)C1CCN(C(F)(F)F)CC1 + hydrogen chloride (Cl)", "type": "chlorination of a saturated carbon", "reaction_enthalpy_kj_per_mol": -121.7, "delta_g_kj_per_mol": -117.8}
{"reaction": "CC(C)C1CCN(C(F)(F)F)CC1 + chlorine (ClCl) ⇌ CC(C)(Cl)C1CCN(C(F)(F)F)CC1 + hydrogen chloride (Cl)", "type": "chlorination of a saturated carbon", "reaction_enthalpy_kj_per_mol": -118.0, "delta_g_kj_per_mol": -113.5}
{"reaction": "CC(C)C1CCN(C(N)=O)CC1 + chlorine (ClCl) ⇌ CC(C)C1CCN(C(N)=O)C(Cl)C1 + hydrogen chloride (Cl)", "type": "chlorination of a saturated carbon", "reaction_enthalpy_kj_per_mol": -145.1, "delta_g_kj_per_mol": -142.1}
{"reaction": "CC(C)C1CCN(C(N)=O)CC1 + methane (C) ⇌ ethane (CC) + CCC1CCN(C(N)=O)CC1", "type": "exchange of groups with methane", "reaction_enthalpy_kj_per_mol": 13.3, "delta_g_kj_per_mol": 8.4}
{"reaction": "CC(C)C1CCN(C(N)=O)CC1 + chlorine (ClCl) ⇌ CC(C)C1(Cl)CCN(C(N)=O)CC1 + hydrogen chloride (Cl)", "type": "chlorination of a saturated carbon", "reaction_enthalpy_kj_per_mol": -142.0, "delta_g_kj_per_mol": -137.3}
{"reaction": "CC(C)C1CCN(C(N)=O)CC1 + methane (C) ⇌ CC1CCN(C(N)=O)CC1 + propane (CCC)", "type": "exchange of groups with methane", "reaction_enthalpy_kj_per_mol": 11.3, "delta_g_kj_per_mol": 3.2}
{"reaction": "CC(C)C1CCN(C)CC1 + chlorine (ClCl) ⇌ CN1CCC(C(C)(C)Cl)CC1 + hydrogen chloride (Cl)", "type": "chlorination of a saturated carbon", "reaction_enthalpy_kj_per_mol": -139.4, "delta_g_kj_per_mol": -134.6}
{"reaction": "CC(C)C1CCN(C)CC1 + methane (C) ⇌ CC1CCN(C)CC1 + propane (CCC)", "type": "exchange of groups with methane", "reaction_enthalpy_kj_per_mol": 11.7, "delta_g_kj_per_mol": 4.4}
{"reaction": "CC(C)C1CCN(C)CC1 + methane (C) ⇌ ethane (CC) + CCC1CCN(C)CC1", "type": "exchange of groups with methane", "reaction_enthalpy_kj_per_mol": 13.6, "delta_g_kj_per_mol": 9.2}
{"reaction": "CC(C)C1CCN(C)CC1 + chlorine (ClCl) ⇌ CC(CCl)C1CCN(C)CC1 + hydrogen chloride (Cl)", "type": "chlorination of a saturated carbon", "reaction_enthalpy_kj_per_mol": -122.7, "delta_g_kj_per_mol": -119.5}
{"reaction": "CC(C)C1CCN(C2CC2)CC1 + hydrogen ([H][H]) ⇌ CC(C)C1CCN(C(C)C)CC1", "type": "opening of the three-membered ring with hydrogen", "reaction_enthalpy_kj_per_mol": -146.1, "delta_g_kj_per_mol": -113.1}
{"reaction": "CC(C)C1CCN(C2CC2)CC1 + hydrogen ([H][H]) ⇌ CCCN1CCC(C(C)C)CC1", "type": "opening of the three-membered ring with hydrogen", "reaction_enthalpy_kj_per_mol": -141.8, "delta_g_kj_per_mol": -109.0}
{"reaction": "CC(C)C1CCN(C2CC2)CC1 + chlorine (ClCl) ⇌ CC(C)C1CCN(C2CC2)CC1Cl + hydrogen chloride (Cl)", "type": "chlorination of a saturated carbon", "reaction_enthalpy_kj_per_mol": -125.5, "delta_g_kj_per_mol": -121.6}
{"reaction": "CC(C)C1CCN(C2CC2)CC1 + methane (C) ⇌ ethane (CC) + CCC1CCN(C2CC2)CC1", "type": "exchange of groups with methane", "reaction_enthalpy_kj_per_mol": 34.2, "delta_g_kj_per_mol": 30.2}
{"reaction": "CC(C)C1CCN(C=O)CC1 + chlorine (ClCl) ⇌ CC(C)C1CCN(C=O)CC1Cl + hydrogen chloride (Cl)", "type": "chlorination of a saturated carbon", "reaction_enthalpy_kj_per_mol": -130.9, "delta_g_kj_per_mol": -126.7}
{"reaction": "CC(C)C1CCN(C=O)CC1 + chlorine (ClCl) ⇌ CC(C)C1(Cl)CCN(C=O)CC1 + hydrogen chloride (Cl)", "type": "chlorination of a saturated carbon", "reaction_enthalpy_kj_per_mol": -139.3, "delta_g_kj_per_mol": -134.6}
{"reaction": "CC(C)C1CCN(C=O)CC1 + methane (C) ⇌ CC1CCN(C=O)CC1 + propane (CCC)", "type": "exchange of groups with methane", "reaction_enthalpy_kj_per_mol": 11.0, "delta_g_kj_per_mol": 3.2}
{"reaction": "CC(C)C1CCN(C=O)CC1 + hydrogen peroxide (OO) ⇌ CC(C)C1CCN(C(=O)O)CC1 + water (O)", "type": "oxidation of the C(=O)-H group with hydrogen peroxide", "reaction_enthalpy_kj_per_mol": -342.9, "delta_g_kj_per_mol": -337.0}
{"reaction": "CC(C)C1CCN(CN)CC1 + chlorine (ClCl) ⇌ CC(C)C1CCN(CN)C(Cl)C1 + hydrogen chloride (Cl)", "type": "chlorination of a saturated carbon", "reaction_enthalpy_kj_per_mol": -153.6, "delta_g_kj_per_mol": -151.1}
{"reaction": "CC(C)C1CCN(CN)CC1 + chlorine (ClCl) ⇌ CC(CCl)C1CCN(CN)CC1 + hydrogen chloride (Cl)", "type": "chlorination of a saturated carbon", "reaction_enthalpy_kj_per_mol": -119.3, "delta_g_kj_per_mol": -115.5}
{"reaction": "CC(C)C1CCN(CN)CC1 + methane (C) ⇌ ethane (CC) + CCC1CCN(CN)CC1", "type": "exchange of groups with methane", "reaction_enthalpy_kj_per_mol": 13.7, "delta_g_kj_per_mol": 9.2}
{"reaction": "CC(C)C1CCN(Cc2ccccc2)CC1 + chlorine (ClCl) ⇌ CC(C)C1CCN(Cc2ccccc2Cl)CC1 + hydrogen chloride (Cl)", "type": "chlorination of the aromatic ring", "reaction_enthalpy_kj_per_mol": -123.0, "delta_g_kj_per_mol": -118.9}
{"reaction": "CC(C)C1CCN(Cc2ccccc2)CC1 + nitric acid (O[N+](=O)[O-]) ⇌ CC(C)C1CCN(Cc2ccc([N+](=O)[O-])cc2)CC1 + water (O)", "type": "nitration of the aromatic ring with nitric acid", "reaction_enthalpy_kj_per_mol": -129.2, "delta_g_kj_per_mol": -121.9}
{"reaction": "CC(C)C1CCN(Cc2ccccc2)CC1 + chlorine (ClCl) ⇌ CC(CCl)C1CCN(Cc2ccccc2)CC1 + hydrogen chloride (Cl)", "type": "chlorination of a saturated carbon", "reaction_enthalpy_kj_per_mol": -112.2, "delta_g_kj_per_mol": -107.8}
{"reaction": "CC(C)C1CCN(Cc2ccccc2)CC1 + methane (C) ⇌ CC(C)C1CCN(C)CC1 + toluene (Cc1ccccc1)", "type": "exchange of groups with methane", "reaction_enthalpy_kj_per_mol": 18.0, "delta_g_kj_per_mol": 4.3}
{"reaction": "CC(C)C1CCN(N(C)C)CC1 + methane (C) ⇌ ethane (CC) + CCC1CCN(N(C)C)CC1", "type": "exchange of groups with methane", "reaction_enthalpy_kj_per_mol": 13.6, "delta_g_kj_per_mol": 8.9}
{"reaction": "CC(C)C1CCN(N(C)C)CC1 + chlorine (ClCl) ⇌ CC(CCl)C1CCN(N(C)C)CC1 + hydrogen chloride (Cl)", "type": "chlorination of a saturated carbon", "reaction_enthalpy_kj_per_mol": -122.7, "delta_g_kj_per_mol": -118.8}
{"reaction": "CC(C)C1CCN(N(C)C)CC1 + chlorine (ClCl) ⇌ CC(C)C1CCN(N(C)CCl)CC1 + hydrogen chloride (Cl)", "type": "chlorination of a saturated carbon", "reaction_enthalpy_kj_per_mol": -143.5, "delta_g_kj_per_mol": -141.1}
{"reaction": "CC(C)C1CCN(N)CC1 + chlorine (ClCl) ⇌ CC(C)C1CCN(N)CC1Cl + hydrogen chloride (Cl)", "type": "chlorination of a saturated carbon", "reaction_enthalpy_kj_per_mol": -127.3, "delta_g_kj_per_mol": -123.6}
{"reaction": "CC(C)C1CCN(N)CC1 + chlorine (ClCl) ⇌ CC(C)(Cl)C1CCN(N)CC1 + hydrogen chloride (Cl)", "type": "chlorination of a saturated carbon", "reaction_enthalpy_kj_per_mol": -139.3, "delta_g_kj_per_mol": -134.6}
{"reaction": "CC(C)C1CCN(N)CC1 + methane (C) ⇌ CC1CCN(N)CC1 + propane (CCC)", "type": "exchange of groups with methane", "reaction_enthalpy_kj_per_mol": 11.8, "delta_g_kj_per_mol": 4.5}
{"reaction": "CC(C)C1CCN(S)CC1 + chlorine (ClCl) ⇌ CC(CCl)C1CCN(S)CC1 + hydrogen chloride (Cl)", "type": "chlorination of a saturated carbon", "reaction_enthalpy_kj_per_mol": -119.9, "delta_g_kj_per_mol": -116.5}
{"reaction": "CC(C)C1CCN(S)CC1 + methane (C) ⇌ ethane (CC) + CCC1CCN(S)CC1", "type": "exchange of groups with methane", "reaction_enthalpy_kj_per_mol": 13.6, "delta_g_kj_per_mol": 9.2}
{"reaction": "CC(C)C1CCN(S)CC1 + chlorine (ClCl) ⇌ CC(C)(Cl)C1CCN(S)CC1 + hydrogen chloride (Cl)", "type": "chlorination of a saturated carbon", "reaction_enthalpy_kj_per_mol": -138.6, "delta_g_kj_per_mol": -133.7}
{"reaction": "CC(C)C1CCN(c2ccccc2)CC1 + chlorine (ClCl) ⇌ CC(C)(Cl)C1CCN(c2ccccc2)CC1 + hydrogen chloride (Cl)", "type": "chlorination of a saturated carbon", "reaction_enthalpy_kj_per_mol": -138.9, "delta_g_kj_per_mol": -133.6}
{"reaction": "CC(C)C1CCN(c2ccccc2)CC1 + chlorine (ClCl) ⇌ CC(CCl)C1CCN(c2ccccc2)CC1 + hydrogen chloride (Cl)", "type": "chlorination of a saturated carbon", "reaction_enthalpy_kj_per_mol": -122.1, "delta_g_kj_per_mol": -118.2}
{"reaction": "CC(C)C1CCN(c2ccccc2)CC1 + nitric acid (O[N+](=O)[O-]) ⇌ CC(C)C1CCN(c2cccc([N+](=O)[O-])c2)CC1 + water (O)", "type": "nitration of the aromatic ring with nitric acid", "reaction_enthalpy_kj_per_mol": -131.1, "delta_g_kj_per_mol": -124.3}
{"reaction": "CC(C)C1CCN(c2ccccc2)CC1 + chlorine (ClCl) ⇌ CC(C)C1CCN(c2ccccc2Cl)CC1 + hydrogen chloride (Cl)", "type": "chlorination of the aromatic ring", "reaction_enthalpy_kj_per_mol": -120.0, "delta_g_kj_per_mol": -116.3}
{"reaction": "CC(C)C1CCNCC1 + methane (C) ⇌ CC1CCNCC1 + propane (CCC)", "type": "exchange of groups with methane", "reaction_enthalpy_kj_per_mol": 11.3, "delta_g_kj_per_mol": 3.9}
{"reaction": "CC(C)C1CCNCC1 + methane (C) ⇌ ethane (CC) + CCC1CCNCC1", "type": "exchange of groups with methane", "reaction_enthalpy_kj_per_mol": 13.4, "delta_g_kj_per_mol": 9.0}
{"reaction": "CC(C)C1CCNCC1 + chlorine (ClCl) ⇌ CC(C)C1(Cl)CCNCC1 + hydrogen chloride (Cl)", "type": "chlorination of a saturated carbon", "reaction_enthalpy_kj_per_mol": -140.9, "delta_g_kj_per_mol": -136.1}
{"reaction": "CC(C)C1CCNCC1 + chlorine (ClCl) ⇌ CC(CCl)C1CCNCC1 + hydrogen chloride (Cl)", "type": "chlorination of a saturated carbon", "reaction_enthalpy_kj_per_mol": -123.0, "delta_g_kj_per_mol": -119.8}